# Vibrations (calculated, gas phase, harmonic)

## C=Cc1ncccc1-c1ccc(Cl)cc1, C13H10ClN

Harmonic vibrations (cm^-1): 44, 54, 74, 96, 166, 182, 231, 271, 278, 343, 365, 416, 450, 477, 483, 547, 565, 602, 642, 657, 670, 735, 757, 809, 822, 837, 845, 854, 961, 966, 971, 986, 997, 1016, 1023, 1036, 1050, 1095, 1119, 1121, 1135, 1197, 1198, 1258, 1292, 1298, 1324, 1331, 1334, 1419, 1436, 1473, 1485, 1534, 1596, 1614, 1629, 1646, 1676, 3157, 3170, 3183, 3185, 3188, 3191, 3211, 3213, 3214, 3256
Zero-point energy: 505 kJ/mol
Entropy at 298.15 K (vibrations below 60 cm^-1 counted as 60): 467.9 J/(mol K)
Rotational constants (GHz): 1.269, 0.272, 0.236

## C=Cc1ncccc1-c1ccc(OC)cc1, C14H13NO

Harmonic vibrations (cm^-1): 42, 51, 72, 90, 112, 176, 188, 230, 259, 270, 286, 340, 383, 425, 452, 477, 495, 544, 571, 581, 606, 646, 658, 700, 742, 804, 809, 824, 830, 842, 853, 957, 958, 968, 979, 996, 1014, 1024, 1034, 1051, 1083, 1095, 1126, 1135, 1183, 1196, 1197, 1213, 1257, 1285, 1297, 1316, 1332, 1336, 1341, 1426, 1446, 1474, 1479, 1487, 1507, 1518, 1557, 1597, 1621, 1630, 1663, 1677, 3022, 3090, 3157, 3159, 3168, 3179, 3182, 3183, 3192, 3206, 3209, 3220, 3255
Zero-point energy: 616 kJ/mol
Entropy at 298.15 K (vibrations below 60 cm^-1 counted as 60): 489.7 J/(mol K)
Rotational constants (GHz): 1.204, 0.283, 0.243

## C=Cc1ncccc1-c1ccccc1, C13H11N

Harmonic vibrations (cm^-1): 46, 80, 87, 105, 195, 229, 291, 310, 335, 412, 444, 466, 545, 569, 597, 625, 630, 656, 713, 729, 772, 810, 829, 836, 863, 936, 959, 969, 991, 997, 1007, 1012, 1021, 1024, 1044, 1060, 1094, 1100, 1135, 1173, 1197, 1200, 1258, 1296, 1308, 1331, 1334, 1355, 1430, 1466, 1480, 1489, 1536, 1598, 1625, 1630, 1653, 1677, 3157, 3170, 3177, 3180, 3184, 3190, 3193, 3198, 3209, 3210, 3256
Zero-point energy: 530 kJ/mol
Entropy at 298.15 K (vibrations below 60 cm^-1 counted as 60): 438.9 J/(mol K)
Rotational constants (GHz): 1.275, 0.505, 0.392

## C=Cc1ncccc1C(=C)C, C10H11N

Harmonic vibrations (cm^-1): 48, 91, 108, 154, 193, 225, 247, 318, 348, 435, 456, 524, 571, 578, 604, 656, 717, 739, 809, 830, 840, 926, 947, 960, 968, 996, 1022, 1029, 1039, 1072, 1091, 1105, 1156, 1208, 1260, 1305, 1331, 1343, 1413, 1427, 1446, 1471, 1486, 1489, 1503, 1600, 1627, 1679, 1694, 3032, 3096, 3128, 3144, 3158, 3170, 3184, 3185, 3210, 3236, 3256
Zero-point energy: 478 kJ/mol
Entropy at 298.15 K (vibrations below 60 cm^-1 counted as 60): 417.4 J/(mol K)
Rotational constants (GHz): 1.399, 1.109, 0.699

## C=Cc1ncccc1C(C)=O, C9H9NO

Harmonic vibrations (cm^-1): 43, 77, 102, 162, 200, 228, 262, 354, 383, 430, 463, 535, 579, 609, 622, 652, 713, 806, 827, 836, 967, 970, 975, 999, 1020, 1036, 1042, 1078, 1106, 1150, 1211, 1257, 1290, 1316, 1337, 1391, 1434, 1473, 1479, 1484, 1490, 1598, 1630, 1673, 1747, 3048, 3122, 3161, 3166, 3171, 3200, 3217, 3238, 3262
Zero-point energy: 416 kJ/mol
Entropy at 298.15 K (vibrations below 60 cm^-1 counted as 60): 414.4 J/(mol K)
Rotational constants (GHz): 1.449, 1.128, 0.653

## C=Cc1ncccc1C1CC1, C10H11N

Harmonic vibrations (cm^-1): 52, 87, 113, 166, 207, 246, 330, 383, 447, 477, 533, 574, 604, 654, 720, 790, 809, 826, 828, 847, 924, 945, 961, 969, 996, 1020, 1037, 1057, 1075, 1083, 1102, 1124, 1137, 1180, 1205, 1218, 1262, 1270, 1314, 1332, 1394, 1435, 1473, 1474, 1493, 1517, 1604, 1631, 1678, 3144, 3148, 3152, 3158, 3170, 3187, 3196, 3210, 3232, 3244, 3256
Zero-point energy: 483 kJ/mol
Entropy at 298.15 K (vibrations below 60 cm^-1 counted as 60): 406.1 J/(mol K)
Rotational constants (GHz): 1.490, 1.089, 0.656